Reaction energies (calculated, isolated molecules, 298.15 K, ±0.6 to 1.2 kcal/mol)

reaction: type | heat of reaction (kcal/mol) | Gibbs energy of reaction (kcal/mol)
Sc1cc(Cl)no1 + chlorine, ClCl -> Sc1onc(Cl)c1Cl + hydrogen chloride, Cl: chlorination of the aromatic ring | -24.3 | -23.3
Sc1cc(Cl)no1 + nitric acid, O[N+](=O)[O-] -> O=[N+]([O-])c1c(Cl)noc1S + water, O: nitration of the aromatic ring with nitric acid | -23.0 | -20.6
c1ccc(Cc2cc(C3CC3)no2)cc1 + chlorine, ClCl -> ClC(c1ccccc1)c1cc(C2CC2)no1 + hydrogen chloride, Cl: chlorination of a saturated carbon | -26.2 | -25.4
c1ccc(Cc2cc(C3CC3)no2)cc1 + nitric acid, O[N+](=O)[O-] -> O=[N+]([O-])c1ccccc1Cc1cc(C2CC2)no1 + water, O: nitration of the aromatic ring with nitric acid | -28.1 | -26.0
c1ccc(Cc2cc(C3CC3)no2)cc1 + nitric acid, O[N+](=O)[O-] -> O=[N+]([O-])c1cccc(Cc2cc(C3CC3)no2)c1 + water, O: nitration of the aromatic ring with nitric acid | -30.2 | -28.3
c1ccc(Cc2cc(C3CC3)no2)cc1 + hydrogen, [H][H] -> CCCc1cc(Cc2ccccc2)on1: opening of the three-membered ring with hydrogen | -36.2 | -28.7
c1ccc(Cc2cc(C3CC3)no2)cc1 + methane, C -> Cc1cc(C2CC2)no1 + toluene, Cc1ccccc1: exchange of groups with methane | 2.2 | -1.1
c1ccc(Cc2cc(C3CC3)no2)cc1 + hydrogen, [H][H] -> CC(C)c1cc(Cc2ccccc2)on1: opening of the three-membered ring with hydrogen | -37.5 | -29.6
c1ccc(Cc2cc(C3CC3)no2)cc1 + chlorine, ClCl -> Clc1c(C2CC2)noc1Cc1ccccc1 + hydrogen chloride, Cl: chlorination of the aromatic ring | -25.8 | -25.0
c1ccc(Cc2cc(C3CC3)no2)cc1 + chlorine, ClCl -> Clc1ccccc1Cc1cc(C2CC2)no1 + hydrogen chloride, Cl: chlorination of the aromatic ring | -30.0 | -28.9
BrC#Cc1ccncn1 + nitric acid, O[N+](=O)[O-] -> O=[N+]([O-])c1cc(C#CBr)ncn1 + water, O: nitration of the aromatic ring with nitric acid | -25.9 | -24.4
BrC#Cc1ccncn1 + chlorine, ClCl -> Clc1cc(C#CBr)ncn1 + hydrogen chloride, Cl: chlorination of the aromatic ring | -30.3 | -29.7
BrC#Cc1ccncn1 + hydrogen chloride, Cl -> ClC#Cc1ccncn1 + hydrogen bromide, Br: exchange of bromine for chlorine | 1.7 | 1.7
BrC#Cc1ccncn1 + hydrogen, [H][H] -> BrC=Cc1ccncn1: hydrogenation of the C#C bond to C=C | -51.6 | -42.4
BrC#Cc1ccncn1 + nitric acid, O[N+](=O)[O-] -> O=[N+]([O-])c1nccc(C#CBr)n1 + water, O: nitration of the aromatic ring with nitric acid | -23.6 | -22.1
BrC#Cc1ccncn1 + chlorine, ClCl -> Clc1cncnc1C#CBr + hydrogen chloride, Cl: chlorination of the aromatic ring | -27.0 | -26.4
BrC(c1c2ncncc2cc2ccnnc12)n1cncn1 + ammonia, N -> NC(c1c2ncncc2cc2ccnnc12)n1cncn1 + hydrogen bromide, Br: exchange of bromine for amino | -3.3 | -2.7
BrC(c1c2ncncc2cc2ccnnc12)n1cncn1 + hydrogen chloride, Cl -> ClC(c1c2ncncc2cc2ccnnc12)n1cncn1 + hydrogen bromide, Br: exchange of bromine for chlorine | 2.1 | 2.0
BrC(c1c2ncncc2cc2ccnnc12)n1cncn1 + chlorine, ClCl -> Clc1ncnc2c(C(Br)n3cncn3)c3nnccc3cc12 + hydrogen chloride, Cl: chlorination of the aromatic ring | -30.9 | -30.2
BrC(c1c2ncncc2cc2ccnnc12)n1cncn1 + nitric acid, O[N+](=O)[O-] -> O=[N+]([O-])c1ncnc2c(C(Br)n3cncn3)c3nnccc3cc12 + water, O: nitration of the aromatic ring with nitric acid | -23.4 | -22.0
BrC(c1c2ncncc2cc2ccnnc12)n1cncn1 + methane, C -> BrCn1cncn1 + Cc1c2ncncc2cc2ccnnc12: exchange of groups with methane | 0.8 | -3.2
BrC(c1c2ncncc2cc2ccnnc12)n1cncn1 + chlorine, ClCl -> ClC(Br)(c1c2ncncc2cc2ccnnc12)n1cncn1 + hydrogen chloride, Cl: chlorination of a saturated carbon | -12.9 | -11.5
BrC(c1c2ncncc2cc2ccnnc12)n1cncn1 + nitric acid, O[N+](=O)[O-] -> O=[N+]([O-])c1c2cncnc2c(C(Br)n2cncn2)c2nnccc12 + water, O: nitration of the aromatic ring with nitric acid | -21.2 | -19.6
BrC(c1c2ncncc2cc2ccnnc12)n1cncn1 + chlorine, ClCl -> Clc1cc2cc3cncnc3c(C(Br)n3cncn3)c2nn1 + hydrogen chloride, Cl: chlorination of the aromatic ring | -27.9 | -27.3